Isomers (calculated, isolated molecules, 298.15 K):

C7H10O5 (±0.9 kJ/mol)

| isomer | ΔH relative to the lowest isomer listed (kJ/mol) |
| --- | --- |
| CC(=O)O[C@H]1C[C@H](C(=O)O)CO1 | 2.5 |
| CC(=O)O[C@H]1C[C@@H](C(=O)O)CO1 | 0.0 |

C11H23N3O3S (±3 kJ/mol)

| isomer | ΔH relative to the lowest isomer listed (kJ/mol) |
| --- | --- |
| NS(=O)(=O)[C@]1(C[C@H]2CCCNC2)CNCCCO1 | 131.1 |
| NS(=O)(=O)[C@H](O)[C@@H]1CC[C@H]2CCCCN[C@@H]2NC1 | 76.4 |
| CC(=O)N[C@H](CN)NC1(S(C)(=O)=O)CCCCC1 | 0.0 |

C6H10NP (±1.5 kJ/mol)

| isomer | ΔH relative to the lowest isomer listed (kJ/mol) |
| --- | --- |
| C#C[C@H]1N[C@@H]1P(C)C | 280.1 |
| C#CC(=N)CP(C)C | 197.3 |
| N#C[P@H]CC1CCC1 | 117.1 |
| C=CCC[P@H]CC#N | 103.4 |
| C=C(C)[P@H]CCC#N | 96.7 |
| CP(C)[C@H]1C[C@@H]1C#N | 93.8 |
| C/C(=C\C#N)P(C)C | 60.3 |
| CP(C)n1cccc1 | 0.0 |

C5H11NO3S (±0.8 kJ/mol)

| isomer | ΔH relative to the lowest isomer listed (kJ/mol) |
| --- | --- |
| NS(=O)(=O)[C@H]1C[C@H]1CCO | 3.7 |
| NS(=O)(=O)[C@H]1C[C@@H]1CCO | 0.0 |

C13H23N3OS (±1.2 kJ/mol)

| isomer | ΔH relative to the lowest isomer listed (kJ/mol) |
| --- | --- |
| O=C(N[C@H]1CCCNCC1)N[C@H]1CC[C@@H]2S[C@H]2C1 | 108.4 |
| O=C(N[C@H]1CCCNCC1)N[C@@H]1CC[C@H]2S[C@H]2C1 | 0.0 |

C11H16N2 (±1 kJ/mol)

| isomer | ΔH relative to the lowest isomer listed (kJ/mol) |
| --- | --- |
| C=C[C@H](N/C=C/CC#N)C1CCC1 | 5.9 |
| C=C[C@H](N/C=C\CC#N)C1CCC1 | 0.0 |

C6H8FNO5 (±1 kJ/mol)

| isomer | ΔH relative to the lowest isomer listed (kJ/mol) |
| --- | --- |
| O=C(O)C[C@]1(F)CCO[C@H]1[N+](=O)[O-] | 2.5 |
| O=C(O)C[C@]1(F)CCO[C@@H]1[N+](=O)[O-] | 0.0 |

C5H12BNO3S (±0.9 kJ/mol)

| isomer | ΔH relative to the lowest isomer listed (kJ/mol) |
| --- | --- |
| CN(/C=C\[S@](C)=O)CB(O)O | 10.3 |
| CN(/C=C/[S@](C)=O)CB(O)O | 0.0 |